# Electron affinities of radicals (computed, gas phase, 298.15 K, from a machine-learned potential, ±2 kJ/mol)

radical: anion, electron affinity (kJ/mol)
CC(C[CH]C#N)C1CC1: CC(C[CH-]C#N)C1CC1, 139.2
CC(C[CH]C#N)Cc1ccccc1: CC(C[CH-]C#N)Cc1ccccc1, 153.9
C[C](CCC#N)C(N)=O: C[C-](CCC#N)C(N)=O, 168.6
CC(C[CH]C#N)C(N)=O: CC(C[CH-]C#N)C(N)=O, 187.9
CC(CCC#N)C([NH])=O: CC(CCC#N)C([NH-])=O, 311.0